Computed effects of one substituent (gas phase, 298.15 K, ±2 kJ/mol)

Bond dissociation enthalpy:

substituent: molecule | product | bond dissociation enthalpy (kJ/mol)
acetyl: CC(=O)CC(C)CC1CC1 | C[C](CC(C)=O)CC1CC1 + [H] | 405
ethyl: CCCC(C)CC1CC1 | CCC[C](C)CC1CC1 + [H] | 405
H: CC(C)CC1CC1 | C[C](C)CC1CC1 + [H] | 406
cyclopropyl: CC(CC1CC1)CC1CC1 | C[C](CC1CC1)CC1CC1 + [H] | 406
hydroxy: CC(CO)CC1CC1 | C[C](CO)CC1CC1 + [H] | 406
isopropyl: CC(C)CC(C)CC1CC1 | C[C](CC(C)C)CC1CC1 + [H] | 404
benzyl: CC(CCc1ccccc1)CC1CC1 | C[C](CCc1ccccc1)CC1CC1 + [H] | 409
tert-butyl: CC(CC1CC1)CC(C)(C)C | C[C](CC1CC1)CC(C)(C)C + [H] | 398
cyano: CC(CC#N)CC1CC1 | C[C](CC#N)CC1CC1 + [H] | 409
acetamido: CC(=O)NCC(C)CC1CC1 | C[C](CNC(C)=O)CC1CC1 + [H] | 405
ethynyl: C#CCC(C)CC1CC1 | C#CC[C](C)CC1CC1 + [H] | 410
methoxy: COCC(C)CC1CC1 | COC[C](C)CC1CC1 + [H] | 409

substituent: molecule | product | bond dissociation enthalpy (kJ/mol)
carboxy: O=C(O)c1cc(C2CC2)[nH]n1 | O=C(O)C1=N[N]C(C2CC2)=C1 + [H] | 433
aminomethyl: NCc1cc(C2CC2)[nH]n1 | NCC1=N[N]C(C2CC2)=C1 + [H] | 413
2-oxopropyl: CC(=O)Cc1cc(C2CC2)[nH]n1 | CC(=O)CC1=N[N]C(C2CC2)=C1 + [H] | 417
trimethylsilyl: C[Si](C)(C)c1cc(C2CC2)[nH]n1 | C[Si](C)(C)C1=N[N]C(C2CC2)=C1 + [H] | 423
isopropenyl: C=C(C)c1cc(C2CC2)[nH]n1 | C=C(C)C1=N[N]C(C2CC2)=C1 + [H] | 407
ethyl: CCc1cc(C2CC2)[nH]n1 | CCC1=N[N]C(C2CC2)=C1 + [H] | 419
fluoro: Fc1cc(C2CC2)[nH]n1 | FC1=N[N]C(C2CC2)=C1 + [H] | 421
hydroxy: Oc1cc(C2CC2)[nH]n1 | OC1=N[N]C(C2CC2)=C1 + [H] | 399
formyl: O=Cc1cc(C2CC2)[nH]n1 | O=CC1=N[N]C(C2CC2)=C1 + [H] | 435
methylthio: CSc1cc(C2CC2)[nH]n1 | CSC1=N[N]C(C2CC2)=C1 + [H] | 390
H: c1cc(C2CC2)[nH]n1 | C1=N[N]C(C2CC2)=C1 + [H] | 428
acetyl: CC(=O)c1cc(C2CC2)[nH]n1 | CC(=O)C1=N[N]C(C2CC2)=C1 + [H] | 427

Deprotonation enthalpy:

substituent: molecule | product | deprotonation enthalpy (kJ/mol)
chloro: CN(C)C(O)(O)CCl | CN(C)C([O-])(O)CCl | 1476
hydroxy: CN(C)C(O)(O)CO | CN(C)C([O-])(O)CO | 1465
dihydroxyboryl: CN(C)C(O)(O)CB(O)O | CN(C)C([O-])(O)CB(O)O | 1433
2-oxopropyl: CC(=O)CCC(O)(O)N(C)C | CC(=O)CCC([O-])(O)N(C)C | 1478
acetoxy: CC(=O)OCC(O)(O)N(C)C | CC(=O)OCC([O-])(O)N(C)C | 1488
H: CN(C)C(C)(O)O | CN(C)C(C)([O-])O | 1505
methoxycarbonyl: COC(=O)CC(O)(O)N(C)C | COC(=O)CC([O-])(O)N(C)C | 1491
dimethylphosphino: CN(C)C(O)(O)CP(C)C | CN(C)C([O-])(O)CP(C)C | 1486
oxiranyl: CN(C)C(O)(O)CC1CO1 | CN(C)C([O-])(O)CC1CO1 | 1484